**Isomers, computed (isolated molecules, 298.15 K, ±1.2 kJ/mol)**

**C15H30N2O**

isomer: enthalpy above the lowest of these (kJ/mol)
CO[C@]12C[C@H]1[C@](C)(C(C)(C)C)C[C@H](N)[C@H]2[C@@H](C)N: 0.0
CO[C@]12C[C@H]1[C@@](C)(C(C)(C)C)C[C@H](N)[C@H]2[C@@H](C)N: 8.0
CO[C@]12C[C@H]1[C@](C)(C(C)(C)C)C[C@@H](N)[C@@H]2[C@@H](C)N: 23.2
CO[C@]12C[C@H]1[C@](C)(C(C)(C)C)C[C@H](N)[C@@H]2[C@@H](C)N: 19.4

**C13H18O2**

COc1ccc([C@H]2CC[C@H]2CCO)cc1: 13.1
COc1ccc([C@H]2CC[C@@H]2CCO)cc1: 0.0

**C12H13N3O2S2**

OC[C@H](C[C@@H]1OCSc2nncnc21)c1ccsc1: 7.2
OC[C@H](C[C@H]1OCSc2nncnc21)c1ccsc1: 0.0